Conformers of O=[N+]([O-])[C@@H]1CCCCC[C@@H]1Cc1ccc2ccccc2c1, calculated (isolated molecules, atoms numbered as in the SMILES, hydrogens last, ±0.1 kcal/mol)

conformer	shape	ΔE (kcal/mol)
1	O1-N2-C4-C5 -95°; C9-C10-C11-C12 174°; C10-C11-C12-C13 -68°	0.00
2	O1-N2-C4-C5 -121°; C9-C10-C11-C12 66°; C10-C11-C12-C13 69°	0.02
3	O1-N2-C4-C5 -123°; C9-C10-C11-C12 66°; C10-C11-C12-C13 -104°	0.56
4	O1-N2-C4-C5 -161°; C9-C10-C11-C12 56°; C10-C11-C12-C13 -105°	0.95